A distorted molecule, calculated positions (Å) and forces (kJ/mol/Å, ±0.9). Atoms in the order of the SMILES, hydrogens last

**C[Si](C)(C)c1ccc(O)cc1**

Energy above the relaxed shape: 355.2 kJ/mol

| atom | x (Å) | y (Å) | z (Å) | Fx (kJ/mol/Å) | Fy (kJ/mol/Å) | Fz (kJ/mol/Å) |
| --- | --- | --- | --- | --- | --- | --- |
| C1 | -1.429 | -1.519 | 1.584 | -482.6 | -324.6 | 162.9 |
| Si2 | -0.630 | -1.452 | -0.009 | -38.0 | 398.6 | 37.3 |
| C3 | 0.661 | -2.561 | -0.038 | 591.5 | -319.9 | -80.6 |
| C4 | -1.700 | -1.710 | -1.430 | -41.7 | 572.5 | 24.7 |
| C5 | 0.117 | 0.394 | -0.017 | -79.8 | -320.4 | 113.1 |
| C6 | 0.935 | 0.901 | -0.975 | -11.6 | -477.9 | -504.4 |
| C7 | 1.402 | 2.115 | -1.109 | 250.2 | 265.0 | -13.0 |
| C8 | 1.280 | 2.981 | -0.037 | -108.1 | -305.7 | -173.8 |
| O9 | 1.701 | 4.179 | -0.081 | -140.5 | 357.5 | 371.2 |
| C10 | 0.505 | 2.534 | 0.954 | -181.3 | 67.9 | 463.9 |
| C11 | 0.003 | 1.174 | 1.087 | 6.2 | 400.4 | -84.0 |
| H12 | -0.901 | -1.462 | 2.531 | 12.0 | 14.3 | -15.4 |
| H13 | -2.142 | -2.651 | 1.683 | 241.2 | 255.7 | -36.1 |
| H14 | -2.393 | -0.950 | 1.623 | 102.6 | 37.5 | 11.9 |
| H15 | 1.489 | -2.494 | 0.715 | -97.8 | 43.0 | -0.6 |
| H16 | 1.345 | -2.487 | -0.947 | -104.9 | 22.9 | 49.6 |
| H17 | 0.483 | -3.637 | -0.029 | -68.6 | -2.5 | 1.6 |
| H18 | -2.225 | -2.544 | -1.416 | -152.5 | -431.9 | -71.8 |
| H19 | -1.103 | -1.367 | -2.295 | -83.3 | -65.3 | -0.5 |
| H20 | -2.609 | -0.979 | -1.246 | 177.3 | -64.6 | -63.9 |
| H21 | 1.128 | 0.212 | -1.916 | -34.1 | 117.0 | 175.2 |
| H22 | 2.042 | 2.435 | -1.921 | -15.5 | -24.9 | -32.6 |
| H23 | 2.286 | 4.390 | -0.719 | 265.3 | 56.1 | -321.3 |
| H24 | 0.252 | 3.381 | 1.738 | 44.7 | -205.1 | -117.6 |
| H25 | -0.705 | 1.060 | 1.853 | -50.8 | -65.4 | 104.1 |